Interaction energies (calculated, isolated molecules, molecules kept rigid in the shapes that they have in contact, zero with the same shapes far apart, machine-learned potential, ±0.4 kJ/mol):

CCS(C)(=O)=O and c1ccoc1, S···C

distance (Å)  interaction energy (kJ/mol)
3.54          -10.0
3.74          -20.3
3.94          -22.6
4.14          -21.3
4.34          -18.6
4.64          -14.4
4.94          -10.8
5.44          -6.6
5.94          -4.2
6.94          -1.9
7.94          -1.0
9.94          -0.4

CC(=S)Cl and N, Cl···N

distance (Å)  interaction energy (kJ/mol)
3.17          -9.4
3.37          -13.8
3.57          -14.9
3.77          -14.2
3.97          -12.8
4.27          -10.3
4.57          -8.0
5.07          -5.2
5.57          -3.4
6.57          -1.6
7.57          -0.9
9.57          -0.3

C/N=N/CO and C=C, N···C

distance (Å)  interaction energy (kJ/mol)
3.03          -4.4
3.23          -10.2
3.43          -11.4
3.63          -10.7
3.83          -9.3
4.13          -6.9
4.43          -5.0
4.93          -2.8
5.43          -1.6
6.43          -0.6
7.43          -0.3
9.43          -0.1

OCSSCF and N, S···N

distance (Å)  interaction energy (kJ/mol)
3.17          -16.3
3.37          -21.9
3.57          -23.4
3.77          -22.5
3.97          -20.4
4.27          -16.5
4.57          -12.8
5.07          -8.0
5.57          -5.1
6.57          -2.2
7.57          -1.1
9.57          -0.4